## Geometry and vibrations, calculated (isolated molecules, Å, at the energy minimum)

### C(=N/c1cccc2ccnnc12)/[C@H]1CC[C@H]2CCCCC[C@H]2C1, C20H25N3

Vibrational wavenumbers, cm⁻¹: 24, 31, 35, 68, 83, 110, 124, 146, 172, 201, 206, 256, 279, 291, 300, 325, 358, 377, 387, 405, 421, 433, 442, 470, 481, 509, 511, 548, 568, 600, 617, 629, 652, 710, 726, 732, 771, 779, 805, 818, 833, 837, 862, 864, 877, 902, 912, 924, 932, 955, 959, 970, 977, 988, 993, 996, 1035, 1038, 1062, 1077, 1080, 1095, 1098, 1103, 1112, 1126, 1129, 1148, 1170, 1183, 1192, 1199, 1203, 1229, 1250, 1255, 1264, 1269, 1285, 1292, 1306, 1314, 1316, 1322, 1332, 1350, 1365, 1371, 1374, 1380, 1385, 1392, 1402, 1404, 1407, 1414, 1422, 1424, 1447, 1458, 1484, 1488, 1490, 1491, 1498, 1504, 1510, 1516, 1527, 1585, 1628, 1652, 1722, 2977, 2998, 3014, 3018, 3021, 3022, 3023, 3024, 3026, 3036, 3045, 3054, 3057, 3064, 3065, 3069, 3073, 3081, 3082, 3088, 3183, 3186, 3196, 3206, 3211
Zero-point energy: 1098 kJ/mol
Entropy at 298.15 K (vibrations below 60 cm^-1 counted as 60): 585.0 J/(mol K)
Rotational constants (GHz): 0.506, 0.157, 0.136

48
C(=N/c1cccc2ccnnc12)/[C@H]1CC[C@H]2CCCCC[C@H]2C1 C20H25N3
C -1.3666 -0.7774 1.7316
N -1.9901 -0.0368 2.5572
C -1.5875 1.2825 2.7973
C -1.1324 1.6438 4.0445
C -0.8010 2.9827 4.3439
C -0.9465 3.9760 3.4115
C -1.4265 3.6451 2.1234
C -1.6067 4.5743 1.0858
C -2.0540 4.1119 -0.1229
N -2.3338 2.8058 -0.3725
N -2.1864 1.9242 0.5740
C -1.7445 2.3027 1.8045
C -0.1271 -0.4811 0.9469
C 1.0031 -1.4108 1.4054
C 2.2642 -1.2067 0.5682
C 2.0111 -1.3746 -0.9345
C 1.8105 -2.8506 -1.2836
C 1.5348 -3.1730 -2.7521
C 0.0926 -2.8962 -3.1734
C -0.2541 -1.4297 -3.4797
C 0.6473 -0.3604 -2.8637
C 0.8847 -0.4186 -1.3532
C -0.3919 -0.6582 -0.5516
H -1.7750 -1.7801 1.5955
H -1.0354 0.8786 4.8015
H -0.4340 3.2208 5.3324
H -0.7010 5.0038 3.6402
H -1.3922 5.6232 1.2391
H -2.2112 4.7695 -0.9649
H 0.1775 0.5529 1.1282
H 0.6630 -2.4478 1.3318
H 1.2238 -1.2286 2.4592
H 2.6421 -0.1965 0.7509
H 3.0414 -1.9002 0.8970
H 2.9132 -1.0471 -1.4640
H 0.9976 -3.2761 -0.6882
H 2.7175 -3.3745 -0.9693
H 2.2372 -2.6368 -3.3965
H 1.7337 -4.2357 -2.9038
H -0.5579 -3.2716 -2.3794
H -0.1441 -3.4948 -4.0545
H -0.2288 -1.2778 -4.5607
H -1.2862 -1.2410 -3.1792
H 1.6213 -0.3719 -3.3609
H 0.2007 0.6086 -3.0999
H 1.2413 0.5798 -1.0686
H -1.1724 0.0379 -0.8631
H -0.7708 -1.6696 -0.7302

### C(=N/c1cccc2ccnnc12)/[C@H]1CC[C@@H]2CCCCC[C@H]2C1, C20H25N3

Vibrational wavenumbers, cm⁻¹: 24, 28, 34, 68, 89, 104, 117, 148, 172, 196, 234, 242, 250, 270, 295, 314, 338, 359, 387, 407, 412, 428, 468, 476, 478, 482, 516, 534, 557, 563, 587, 622, 647, 710, 727, 747, 758, 771, 811, 819, 834, 854, 863, 868, 882, 902, 913, 921, 949, 954, 974, 976, 988, 993, 1010, 1035, 1036, 1039, 1056, 1080, 1081, 1094, 1099, 1108, 1121, 1127, 1136, 1147, 1160, 1171, 1183, 1203, 1206, 1223, 1240, 1256, 1262, 1268, 1291, 1294, 1304, 1311, 1314, 1319, 1329, 1339, 1352, 1367, 1371, 1380, 1384, 1394, 1395, 1401, 1405, 1406, 1410, 1425, 1447, 1458, 1484, 1486, 1491, 1492, 1494, 1503, 1507, 1513, 1527, 1585, 1628, 1652, 1722, 2964, 2975, 3000, 3008, 3012, 3013, 3014, 3022, 3025, 3032, 3052, 3054, 3056, 3061, 3064, 3071, 3071, 3080, 3083, 3088, 3183, 3186, 3196, 3206, 3210
Zero-point energy: 1096 kJ/mol
Entropy at 298.15 K (vibrations below 60 cm^-1 counted as 60): 588.6 J/(mol K)
Rotational constants (GHz): 0.476, 0.149, 0.130

48
C(=N/c1cccc2ccnnc12)/[C@H]1CC[C@@H]2CCCCC[C@H]2C1 C20H25N3
C 1.7980 -2.1795 -0.3776
N 2.2856 -2.4237 -1.5272
C 1.7395 -1.8628 -2.6879
C 1.2027 -2.6867 -3.6508
C 0.7208 -2.1700 -4.8723
C 0.7951 -0.8315 -5.1548
C 1.3545 0.0440 -4.1959
C 1.4711 1.4326 -4.3705
C 2.0069 2.1679 -3.3475
N 2.4361 1.6277 -2.1764
N 2.3522 0.3417 -1.9923
C 1.8255 -0.4593 -2.9589
C 0.5972 -1.3654 -0.0105
C -0.4907 -2.2707 0.5719
C -1.6810 -1.4467 1.0463
C -1.2786 -0.3812 2.0657
C -2.5141 0.3425 2.6046
C -2.2602 1.1180 3.8990
C -1.7718 2.5566 3.7197
C -0.7887 2.7766 2.5692
C 0.2526 1.6733 2.3730
C -0.2111 0.5362 1.4605
C 0.9898 -0.2911 1.0044
H 2.3124 -2.6507 0.4611
H 1.1634 -3.7492 -3.4571
H 0.2951 -2.8508 -5.5961
H 0.4336 -0.4328 -6.0925
H 1.1410 1.9048 -5.2858
H 2.1203 3.2400 -3.4115
H 0.2010 -0.8770 -0.9038
H -0.8042 -3.0048 -0.1731
H -0.0759 -2.8290 1.4178
H -2.1508 -0.9570 0.1863
H -2.4346 -2.1047 1.4843
H -0.8137 -0.9001 2.9162
H -2.9263 1.0020 1.8337
H -3.2785 -0.4147 2.7958
H -1.5332 0.5554 4.4901
H -3.1734 1.1413 4.4959
H -2.6317 3.2124 3.5652
H -1.3090 2.8796 4.6549
H -0.2829 3.7294 2.7333
H -1.3399 2.8912 1.6323
H 0.5725 1.2687 3.3391
H 1.1430 2.1105 1.9159
H -0.6489 1.0017 0.5659
H 1.4437 -0.7730 1.8792
H 1.7455 0.3584 0.5613

### C(=N/c1cccc2ccnnc12)/[C@H]1CC[C@@H]2CCCCC[C@@H]2C1, C20H25N3

Vibrational wavenumbers, cm⁻¹: 22, 29, 29, 61, 75, 121, 130, 138, 172, 221, 225, 245, 247, 293, 316, 332, 336, 372, 374, 402, 424, 447, 467, 476, 499, 502, 509, 523, 545, 565, 597, 627, 651, 710, 721, 725, 771, 807, 818, 829, 834, 843, 848, 862, 880, 902, 910, 913, 936, 951, 971, 979, 987, 991, 992, 1013, 1034, 1037, 1062, 1074, 1079, 1086, 1099, 1100, 1115, 1121, 1126, 1146, 1160, 1183, 1195, 1203, 1204, 1232, 1237, 1240, 1260, 1267, 1293, 1295, 1299, 1313, 1314, 1322, 1332, 1336, 1359, 1368, 1375, 1382, 1384, 1388, 1398, 1402, 1402, 1407, 1410, 1425, 1447, 1458, 1484, 1488, 1491, 1493, 1500, 1501, 1505, 1512, 1526, 1586, 1628, 1652, 1723, 2988, 3007, 3009, 3012, 3014, 3014, 3016, 3018, 3021, 3032, 3052, 3059, 3060, 3067, 3068, 3070, 3073, 3080, 3083, 3090, 3183, 3186, 3195, 3206, 3211
Zero-point energy: 1097 kJ/mol
Entropy at 298.15 K (vibrations below 60 cm^-1 counted as 60): 587.1 J/(mol K)
Rotational constants (GHz): 0.558, 0.131, 0.120

48
C(=N/c1cccc2ccnnc12)/[C@H]1CC[C@@H]2CCCCC[C@@H]2C1 C20H25N3
C 1.1507 1.0074 1.6495
N 2.1671 1.7698 1.7121
C 3.1326 1.7710 0.6984
C 4.4144 1.3498 0.9670
C 5.4299 1.4270 -0.0103
C 5.1816 1.9496 -1.2521
C 3.8791 2.4072 -1.5584
C 3.5066 2.9558 -2.7962
C 2.2019 3.3351 -2.9656
N 1.2493 3.2091 -2.0041
N 1.5685 2.7140 -0.8432
C 2.8464 2.3150 -0.5944
C 0.8089 -0.0272 0.6227
C 0.8180 -1.4211 1.2803
C -0.1204 -2.3527 0.5296
C -1.5907 -1.9369 0.7014
C -2.4394 -2.5917 -0.3923
C -3.8907 -2.8587 0.0030
C -4.7974 -1.6363 0.0602
C -4.2884 -0.4930 0.9321
C -3.0457 0.1929 0.3613
C -1.7045 -0.3935 0.7949
C -0.5751 0.2720 0.0118
H 0.4399 1.1018 2.4717
H 4.6364 0.9631 1.9515
H 6.4206 1.0727 0.2382
H 5.9589 2.0201 -2.0002
H 4.2311 3.0706 -3.5908
H 1.8453 3.7618 -3.8913
H 1.5595 -0.0064 -0.1675
H 0.4909 -1.3458 2.3223
H 1.8367 -1.8090 1.3010
H 0.0033 -3.3845 0.8628
H 0.1383 -2.3377 -0.5339
H -1.9316 -2.3471 1.6580
H -1.9782 -3.5531 -0.6340
H -2.3945 -1.9983 -1.3115
H -3.8907 -3.3515 0.9803
H -4.3236 -3.5739 -0.6999
H -4.9423 -1.2505 -0.9534
H -5.7817 -1.9517 0.4133
H -4.0853 -0.8535 1.9455
H -5.0872 0.2448 1.0251
H -3.0417 1.2457 0.6519
H -3.1089 0.1880 -0.7315
H -1.5766 -0.1313 1.8515
H -0.7227 1.3514 -0.0472
H -0.5987 -0.0907 -1.0194